**Proton affinities (calculated, isolated molecules, 298.15 K, ±0.02 eV)**

**CC(C)N1CCN(N(C)C)CC1**

ion formed: atom; proton affinity (eV)
CC(C)[NH+]1CCN(N(C)C)CC1: N; 10.469
CC(C)N1CC[NH+](N(C)C)CC1: N; 10.303
CC(C)N1CCN([NH+](C)C)CC1: N; 10.185

**CC(C)(C)COB(O)O**

CC(C)(C)C[OH+]B(O)O: O; 8.412
CC(C)(C)COB(O)[OH2+]: O; 7.999

**C#CC=CCOC(C=C)C(C)(C)C**

C#CC=CC[OH+]C(C=C)C(C)(C)C: O; 8.943

**N#Cc1cnoc1C=O**

[NH+]#Cc1cnoc1C=O: N; 7.991
N#Cc1c[nH+]oc1C=O: N; 7.911
N#Cc1cnoc1C=[OH+]: O; 7.631

**CSC=C(C)CC(C)=O**

CSC=C(C)CC(C)=[OH+]: O; 8.867
C[SH+]C=C(C)CC(C)=O: S; 8.824

**C=CC(NC=CC1CO1)c1ccncc1**

C=CC(NC=CC1CO1)c1cc[nH+]cc1: N; 9.912
C=CC([NH2+]C=CC1CO1)c1ccncc1: N; 9.649

**NCc1cc(N)[nH]n1**

NCc1cc(N)[nH][nH+]1: N; 10.071
Nc1cc(C[NH3+])n[nH]1: N; 9.961
NCc1cc([NH3+])[nH]n1: N; 8.723